Electron affinities of radicals (computed, isolated molecules, 298.15 K, ±3 kJ/mol)

radical: anion | electron affinity (kJ/mol)
- CC(CC(F)(F)F)c1cccc(B([O])O)c1: CC(CC(F)(F)F)c1cccc(B([O-])O)c1 | 330.6